## Bonds broken and formed (computed, gas phase, 298.15 K, bond dissociation enthalpies in kcal/mol, from a machine-learned potential, ±0.6 kcal/mol)

CC(=O)OCNS(=O)(=O)CC(C)(C)C + hydrogen fluoride, F -> CC(=O)F + CC(C)(C)CS(=O)(=O)NCO: ΔH 7.4 kcal/mol
  broken: C-O in CC(=O)OCNS(=O)(=O)CC(C)(C)C 100.6, F-H in hydrogen fluoride, F 136.3
  formed: C-F in CC(=O)F 121.7, O-H in CC(C)(C)CS(=O)(=O)NCO 107.8

CC(=O)OCNS(=O)(=O)CC(C)C + hydrogen chloride, Cl -> CC(=O)OCCl + CC(C)CS(N)(=O)=O: ΔH 7.8 kcal/mol
  broken: C-N in CC(=O)OCNS(=O)(=O)CC(C)C 91.6, Cl-H in hydrogen chloride, Cl 103.0
  formed: C-Cl in CC(=O)OCCl 80.9, N-H in CC(C)CS(N)(=O)=O 105.9